# Bond dissociation enthalpy by substituent (computed, isolated molecules, 298.15 K, ±2 kJ/mol)

| substituent | molecule | product | bond dissociation enthalpy (kJ/mol) |
| --- | --- | --- | --- |
| methylthio | C=Cc1c[nH]c(SC)n1 | C=Cc1[c][nH]c(SC)n1 + [H] | 503.6 |
| vinyl | C=Cc1c[nH]c(C=C)n1 | C=Cc1[c][nH]c(C=C)n1 + [H] | 502.3 |
| carbamoyl | C=Cc1c[nH]c(C(N)=O)n1 | C=Cc1[c][nH]c(C(N)=O)n1 + [H] | 505.1 |
| acetyl | C=Cc1c[nH]c(C(C)=O)n1 | C=Cc1[c][nH]c(C(C)=O)n1 + [H] | 503.4 |
| trifluoromethyl | C=Cc1c[nH]c(C(F)(F)F)n1 | C=Cc1[c][nH]c(C(F)(F)F)n1 + [H] | 506.1 |